**(MgCl2)2 clusters (machine-learned potential, ±0.05 eV), calculated**

isomer,shape,neighbours per atom,relative energy (eV)
A,flat,2.0,0.0
B,compact,2.3,0.5
C,compact,2.7,3.1
D,long,2.0,4.1
E,flat,2.0,4.3
F,compact,1.7,7.0

Isomer A (Å):
atom,x,y,z
Cl,0.927,3.663,2.748
Cl,1.090,2.283,-1.149
Cl,2.798,-1.108,-2.799
Cl,2.632,0.266,1.102
Mg,1.462,2.290,1.159
Mg,2.257,0.258,-1.206

Neighbours:
Cl: 2 with 1 Mg, 2 with 2 Mg
Mg: 2 with 3 Cl

Isomer B (Å):
Mg -1.671 -0.632 0.603
Cl -2.176 1.418 1.961
Cl -2.802 -2.489 0.480
Cl -1.102 0.982 -1.236
Mg -0.263 1.686 0.759
Cl 0.701 -0.289 1.347

Neighbours:
Cl: 3 with 2 Mg, 1 with 1 Mg
Mg: 1 with 4 Cl, 1 with 3 Cl

Isomer C (Å):
6
Mg2Cl4
Cl      1.437      0.458      1.104
Cl     -1.610      0.697      1.133
Cl      1.308     -0.843     -1.660
Cl     -1.740     -0.604     -1.629
Mg     -0.232     -1.162      0.253
Mg     -0.070      1.016     -0.779

Neighbours:
Cl: 4 with 2 Mg
Mg: 2 with 4 Cl